## Conformers (computed, isolated molecules, atoms numbered as in the SMILES, hydrogens last, ±0.1 kcal/mol)

### CNc1nc(CO[C@@H]2CCCN2)[nH]c1O[C@@H](CBr)C(=O)OC

conformer  shape                                                                                                                             energy above the lowest (kcal/mol)
1          C1-N2-C3-N4 16°; N4-C5-C6-O7 88°; C5-C6-O7-C8 48°; C6-O7-C8-C9 167°; N13-C14-O15-C16 108°                                         0.00
2          C1-N2-C3-N4 -11°; N4-C5-C6-O7 -134°; C5-C6-O7-C8 -89°; C6-O7-C8-C9 -155°; N13-C14-O15-C16 115°; hydrogen bond N13-H···N12 2.00 Å  3.09
3          C1-N2-C3-N4 31°; N4-C5-C6-O7 141°; C5-C6-O7-C8 -74°; C6-O7-C8-C9 -82°; N13-C14-O15-C16 -84°; hydrogen bond N2-H···O20 2.10 Å      4.06
4          C1-N2-C3-N4 17°; N4-C5-C6-O7 156°; C5-C6-O7-C8 172°; C6-O7-C8-C9 -172°; N13-C14-O15-C16 92°; hydrogen bond N13-H···O20 2.27 Å     4.55
5          C1-N2-C3-N4 95°; N4-C5-C6-O7 -8°; C5-C6-O7-C8 -70°; C6-O7-C8-C9 -138°; N13-C14-O15-C16 136°; hydrogen bond N12-H···N4 2.18 Å      5.72

### CNc1nc(Cl)c(C(=O)c2cc(F)ncn2)c(Cl)n1

conformer  shape                                                   energy above the lowest (kcal/mol)
1          C1-N2-C3-N4 180°; C5-C7-C8-O9 112°; C7-C8-C10-C11 173°  0.00
2          C1-N2-C3-N4 2°; C5-C7-C8-O9 -113°; C7-C8-C10-C11 -171°  0.03
3          C1-N2-C3-N4 -2°; C5-C7-C8-O9 117°; C7-C8-C10-C11 -28°   3.89
4          C1-N2-C3-N4 -178°; C5-C7-C8-O9 92°; C7-C8-C10-C11 0°    4.18

### CNc1nc(Cl)nc([C@@H](CO)/C(=N\O)OC(F)(F)F)n1

conformer  shape                                                                                                                              energy above the lowest (kcal/mol)
1          C1-N2-C3-N4 -178°; N7-C8-C9-C10 21°; C8-C9-C10-O11 -69°; C9-C10-O11-H28 65°; C8-C9-C12-N13 123°; hydrogen bond O11-H···N7 2.08 Å   0.00
2          C1-N2-C3-N4 -179°; N7-C8-C9-C10 -16°; C8-C9-C10-O11 69°; C9-C10-O11-H28 -65°; C8-C9-C12-N13 154°; hydrogen bond O11-H···N7 2.13 Å  0.54
3          C1-N2-C3-N4 -177°; N7-C8-C9-C10 -13°; C8-C9-C10-O11 68°; C9-C10-O11-H28 -66°; C8-C9-C12-N13 153°; hydrogen bond O11-H···N7 2.14 Å  0.54
4          C1-N2-C3-N4 3°; N7-C8-C9-C10 -179°; C8-C9-C10-O11 -62°; C9-C10-O11-H28 67°; C8-C9-C12-N13 142°; hydrogen bond O11-H···N20 2.13 Å   1.20
5          C1-N2-C3-N4 0°; N7-C8-C9-C10 -171°; C8-C9-C10-O11 -65°; C9-C10-O11-H28 65°; C8-C9-C12-N13 -53°; hydrogen bond O11-H···N20 2.10 Å   1.53

### CNc1nc(N(C)[C@@H](C)F)c(C(F)(F)F)nc1C(=O)OC

conformer  shape                                                                                                                              energy above the lowest (kcal/mol)
1          C1-N2-C3-N4 -1°; N4-C5-N6-C7 -11°; C5-N6-C8-C9 149°; C5-C11-C12-F13 -144°; N16-C17-C18-O19 -175°; hydrogen bond N2-H···O19 1.92 Å  0.00
2          C1-N2-C3-N4 0°; N4-C5-N6-C7 152°; C5-N6-C8-C9 93°; C5-C11-C12-F13 -31°; N16-C17-C18-O19 -176°; hydrogen bond N2-H···O19 1.91 Å     1.31
3          C1-N2-C3-N4 -1°; N4-C5-N6-C7 78°; C5-N6-C8-C9 -46°; C5-C11-C12-F13 178°; N16-C17-C18-O19 -180°; hydrogen bond N2-H···O19 1.92 Å    3.04

### CNc1nc(N)c(NO)[nH]1

conformer  shape                                                                      energy above the lowest (kcal/mol)
1          C1-N2-C3-N4 10°; N4-C5-N6-H15 -11°; C5-C7-N8-O9 -73°; C7-N8-O9-H18 -125°   0.00
2          C1-N2-C3-N4 155°; N4-C5-N6-H15 11°; C5-C7-N8-O9 77°; C7-N8-O9-H18 125°     0.28
3          C1-N2-C3-N4 154°; N4-C5-N6-H15 -35°; C5-C7-N8-O9 77°; C7-N8-O9-H18 124°    1.90
4          C1-N2-C3-N4 -154°; N4-C5-N6-H15 -71°; C5-C7-N8-O9 100°; C7-N8-O9-H18 -50°  2.23

### CNc1nc(N)n[nH]1

conformer  shape                               energy above the lowest (kcal/mol)
1          C1-N2-C3-N4 161°; N4-C5-N6-H13 30°  0.00
2          C1-N2-C3-N4 -13°; N4-C5-N6-H13 29°  0.15